Isomers, computed (isolated molecules, 298.15 K, from a machine-learned potential, ±0.013 eV)

C11H15FN2O2S

isomer: enthalpy above the lowest of these (eV)
C[C@]1(S(C)(=O)=O)[C@@H](Cc2ccnnc2)C[C@H]1F: 0.121
C[C@]1(S(C)(=O)=O)[C@H](Cc2ccnnc2)C[C@H]1F: 0.119
C[C@]1(S(C)(=O)=O)[C@@H](Cc2ccnnc2)C[C@@H]1F: 0.093
C[C@]1(S(C)(=O)=O)[C@H](Cc2ccnnc2)C[C@@H]1F: 0.000

C15H23N5O

NC[C@H]1CCCN[C@@H]2CNN(CC(=O)c3ccccn3)[C@@H]12: 0.147
NC[C@H]1CCCN[C@H]2CNN(CC(=O)c3ccccn3)[C@@H]12: 0.106
NC[C@H]1CCCN[C@@H]2CNN(CC(=O)c3ccccn3)[C@H]12: 0.080
NC[C@H]1CCCN[C@H]2CNN(CC(=O)c3ccccn3)[C@H]12: 0.000